Enthalpies of homolysis, calculated (gas phase, 298.15 K, some bonds left out, machine-learned potential, ±1.9 kJ/mol)

**CC(C)(C)c1nc(Cc2ccccc2)c[nH]1**

bond	radicals formed	enthalpy of homolysis (kJ/mol)
C-C	[CH3] (methyl radical) + C[C](C)c1nc(Cc2ccccc2)c[nH]1	315.8
C-C	C[C](C)C (tert-butyl radical) + [c]1nc(Cc2ccccc2)c[nH]1	444.4
C-C	CC(C)(C)c1n[c]c[nH]1 + [CH2]c1ccccc1 (benzyl radical)	408.7
C-C	[CH2]c1c[nH]c(C(C)(C)C)n1 + [c]1ccccc1 (phenyl radical)	386.2
C-H	[CH2]C(C)(C)c1nc(Cc2ccccc2)c[nH]1 + [H] (hydrogen atom)	426.2
C-H	CC(C)(C)c1nc([CH]c2ccccc2)c[nH]1 + [H] (hydrogen atom)	345.4
C-H	CC(C)(C)c1nc(Cc2[c]cccc2)c[nH]1 + [H] (hydrogen atom)	471.6
C-H	CC(C)(C)c1nc(Cc2c[c]ccc2)c[nH]1 + [H] (hydrogen atom)	470.3
C-H	CC(C)(C)c1nc(Cc2cc[c]cc2)c[nH]1 + [H] (hydrogen atom)	471.8
C-H	CC(C)(C)c1nc(Cc2ccccc2)[c][nH]1 + [H] (hydrogen atom)	505.0
N-H	CC(C)(C)C1=NC(Cc2ccccc2)=C[N]1 + [H] (hydrogen atom)	383.0

**OCCNCCO**

bond	radicals formed	enthalpy of homolysis (kJ/mol)
C-O	[OH] (hydroxyl radical) + [CH2]CNCCO	398.6
C-C	[CH2]O + [CH2]NCCO	336.0
C-N	[CH2]CO + [NH]CCO	352.1
O-H	[O]CCNCCO + [H] (hydrogen atom)	441.3
C-H	O[CH]CNCCO + [H] (hydrogen atom)	393.7
C-H	OC[CH]NCCO + [H] (hydrogen atom)	387.7
N-H	OCC[N]CCO + [H] (hydrogen atom)	393.6

**NC(=O)CC(N)=S**

bond	radicals formed	enthalpy of homolysis (kJ/mol)
C-N	[NH2] (amino radical) + NC(=S)C[C]=O	425.8
C-C	N[C]=O + [CH2]C(N)=S	335.8
C-C	[CH2]C(N)=O + N[C]=S	352.5
C-N	NC(=O)C[C]=S + [NH2] (amino radical)	423.8
N-H	[NH]C(=O)CC(N)=S + [H] (hydrogen atom)	479.9
C-H	NC(=O)[CH]C(N)=S + [H] (hydrogen atom)	361.9
N-H	[NH]C(=S)CC(N)=O + [H] (hydrogen atom)	417.7

**COc1ccc(C(C)=[N+]=[N-])cc1**

bond	radicals formed	enthalpy of homolysis (kJ/mol)
C-O	[CH3] (methyl radical) + CC(=[N+]=[N-])c1ccc([O])cc1	242.5
C-O	C[O] (methoxy radical) + CC(=[N+]=[N-])c1cc[c]cc1	425.5
C-C	COc1ccc([C]=[N+]=[N-])cc1 + [CH3] (methyl radical)	341.1
C-H	[CH2]Oc1ccc(C(C)=[N+]=[N-])cc1 + [H] (hydrogen atom)	407.4
C-H	COc1[c]cc(C(C)=[N+]=[N-])cc1 + [H] (hydrogen atom)	470.7
C-H	COc1c[c]c(C(C)=[N+]=[N-])cc1 + [H] (hydrogen atom)	470.6
C-H	[CH2]C(=[N+]=[N-])c1ccc(OC)cc1 + [H] (hydrogen atom)	317.3

**CC1CCN(F)C1**

bond	radicals formed	enthalpy of homolysis (kJ/mol)
C-C	[CH3] (methyl radical) + FN1C[CH]CC1	365.4
F-N	CC1CC[N]C1 + [F] (fluorine atom)	288.1
C-H	[CH2]C1CCN(F)C1 + [H] (hydrogen atom)	423.8
C-H	C[C]1CCN(F)C1 + [H] (hydrogen atom)	401.7
C-H	CC1[CH]CN(F)C1 + [H] (hydrogen atom)	410.3

**Fc1nnn(C(F)F)n1**

bond	radicals formed	enthalpy of homolysis (kJ/mol)
C-F	[F] (fluorine atom) + FC(F)n1n[c]nn1	551.8
C-N	FC1=N[N]N=N1 + F[CH]F	408.2
C-F	F[CH]n1nnc(F)n1 + [F] (fluorine atom)	491.0
C-H	F[C](F)n1nnc(F)n1 + [H] (hydrogen atom)	448.4

**CC(Br)C=O**

bond	radicals formed	enthalpy of homolysis (kJ/mol)
C-C	[CH3] (methyl radical) + O=C[CH]Br	344.4
C-Br	C[CH]C=O + [Br] (bromine atom)	249.5
C-C	C[CH]Br + [CH]=O (formyl radical)	338.3
C-H	[CH2]C(Br)C=O + [H] (hydrogen atom)	418.4
C-H	C[C](Br)C=O + [H] (hydrogen atom)	363.3
C-H	CC(Br)[C]=O + [H] (hydrogen atom)	376.8

**CS(=O)C1C=CC(Br)C=C1**

bond	radicals formed	enthalpy of homolysis (kJ/mol)
C-S	[CH3] (methyl radical) + O=[S]C1C=CC(Br)C=C1	236.6
C-Br	CS(=O)C1C=C[CH]C=C1 + [Br] (bromine atom)	191.5
C-H	[CH2]S(=O)C1C=CC(Br)C=C1 + [H] (hydrogen atom)	424.3
C-H	CS(=O)C1[C]=CC(Br)C=C1 + [H] (hydrogen atom)	466.2
C-H	CS(=O)C1C=[C]C(Br)C=C1 + [H] (hydrogen atom)	468.6
C-H	CS(=O)C1C=C[C](Br)C=C1 + [H] (hydrogen atom)	317.5